Calculated positions (pm), relaxed molecules. Atoms in the order of the SMILES, hydrogens last

**N#C[C@H]1C(=O)N[C@H]1[C@@H]1CO1**

Positions:
N1 -160.5 189.5 156.8
C2 -119.5 156.1 54.1
C3 -67.6 110.5 -73.4
C4 84.8 134.0 -98.1
O5 155.8 230.0 -102.5
N6 104.5 0.0 -114.4
C7 -32.0 -41.1 -84.3
C8 -46.2 -122.1 41.4
C9 48.2 -109.3 151.7
O10 55.8 -220.0 60.3
H11 -128.5 147.9 -155.4
H12 188.2 -54.4 -127.2
H13 -81.1 -91.1 -167.7
H14 -146.7 -156.3 63.0
H15 130.0 -38.8 144.4
H16 15.3 -134.8 251.4

**CC(=O)NC[C@](N)(C#N)OC(F)(F)F**

Positions:
C1 -234.8 -204.8 174.0
C2 -148.9 -155.4 60.8
O3 -84.4 -231.2 -10.0
N4 -148.1 -20.8 40.9
C5 -77.7 39.5 -69.2
C6 68.9 70.7 -36.9
N7 146.4 -46.8 -28.7
C8 74.4 152.0 87.2
N9 71.1 211.3 186.4
O10 106.2 157.9 -147.1
C11 237.4 174.7 -173.8
F12 251.4 289.9 -237.6
F13 311.8 178.9 -62.9
F14 286.7 79.1 -251.5
H15 -315.9 -263.8 131.7
H16 -175.2 -270.3 236.9
H17 -276.7 -124.3 234.0
H18 -196.8 38.3 105.7
H19 -126.9 132.1 -97.9
H20 -77.7 -28.8 -153.9
H21 91.1 -131.5 -29.9
H22 218.0 -46.5 41.9